Computed vibrations (isolated molecules, harmonic)

C[C@@H](N)C(=O)c1nn[nH]n1, C4H7N5O

Harmonic vibrations (cm^-1): 46, 61, 142, 170, 202, 227, 269, 320, 340, 440, 499, 633, 682, 741, 744, 798, 912, 917, 984, 1019, 1046, 1072, 1099, 1120, 1178, 1210, 1270, 1287, 1331, 1341, 1402, 1414, 1466, 1500, 1507, 1529, 1674, 1771, 3044, 3073, 3125, 3148, 3497, 3577, 3649
Zero-point energy: 82.2 kcal/mol
Entropy at 298.15 K (vibrations below 60 cm^-1 counted as 60): 403.3 J/(mol K)
Rotational constants (GHz): 3.037, 0.889, 0.756

CN(C)C/C=C\CCl, C6H12ClN

Harmonic vibrations (cm^-1): 22, 35, 93, 169, 248, 266, 273, 298, 383, 402, 420, 530, 553, 693, 785, 877, 926, 978, 1001, 1012, 1064, 1069, 1112, 1123, 1176, 1209, 1216, 1276, 1282, 1307, 1316, 1380, 1442, 1443, 1472, 1488, 1492, 1500, 1506, 1509, 1517, 1715, 2934, 2938, 2949, 3053, 3077, 3085, 3103, 3125, 3135, 3155, 3170, 3182
Zero-point energy: 109.3 kcal/mol
Entropy at 298.15 K (vibrations below 60 cm^-1 counted as 60): 407.1 J/(mol K)
Rotational constants (GHz): 3.100, 0.779, 0.689

CP(C)CS(=O)(=O)c1nnc(C(F)F)s1, C6H9F2N2O2PS2

Harmonic vibrations (cm^-1): 18, 31, 42, 51, 81, 106, 119, 161, 181, 197, 209, 216, 230, 259, 274, 304, 306, 358, 420, 445, 527, 546, 594, 620, 661, 668, 686, 702, 721, 737, 776, 790, 831, 839, 900, 940, 974, 1077, 1104, 1113, 1116, 1146, 1177, 1208, 1286, 1320, 1335, 1366, 1378, 1388, 1409, 1441, 1468, 1469, 1477, 1484, 1514, 3029, 3031, 3044, 3119, 3119, 3121, 3131, 3135, 3142
Zero-point energy: 101.0 kcal/mol
Entropy at 298.15 K (vibrations below 60 cm^-1 counted as 60): 551.0 J/(mol K)
Rotational constants (GHz): 0.764, 0.248, 0.223